**Bond dissociation enthalpies (computed, gas phase, 298.15 K, ±2 kJ/mol)**

CC(=O)OCCc1cccc(Cl)c1:

{"bond": "C-C", "radicals_formed": "[CH3] + O=[C]OCCc1cccc(Cl)c1", "bond_dissociation_enthalpy_kj_per_mol": 395.6}
{"bond": "C-O", "radicals_formed": "C[C]=O + [O]CCc1cccc(Cl)c1", "bond_dissociation_enthalpy_kj_per_mol": 419.2}
{"bond": "C-O", "radicals_formed": "CC([O])=O + [CH2]Cc1cccc(Cl)c1", "bond_dissociation_enthalpy_kj_per_mol": 375.7}
{"bond": "C-C", "radicals_formed": "[CH2]OC(C)=O + [CH2]c1cccc(Cl)c1", "bond_dissociation_enthalpy_kj_per_mol": 325.9}
{"bond": "C-C", "radicals_formed": "[CH2]COC(C)=O + Clc1c[c]ccc1", "bond_dissociation_enthalpy_kj_per_mol": 436.6}
{"bond": "C-Cl", "radicals_formed": "CC(=O)OCCc1c[c]ccc1 + [Cl]", "bond_dissociation_enthalpy_kj_per_mol": 405.7}
{"bond": "C-H", "radicals_formed": "[CH2]C(=O)OCCc1cccc(Cl)c1 + [H]", "bond_dissociation_enthalpy_kj_per_mol": 413.2}
{"bond": "C-H", "radicals_formed": "CC(=O)O[CH]Cc1cccc(Cl)c1 + [H]", "bond_dissociation_enthalpy_kj_per_mol": 413.5}
{"bond": "C-H", "radicals_formed": "CC(=O)OC[CH]c1cccc(Cl)c1 + [H]", "bond_dissociation_enthalpy_kj_per_mol": 373.4}
{"bond": "C-H", "radicals_formed": "CC(=O)OCCc1[c]ccc(Cl)c1 + [H]", "bond_dissociation_enthalpy_kj_per_mol": 474.0}
{"bond": "C-H", "radicals_formed": "CC(=O)OCCc1c[c]cc(Cl)c1 + [H]", "bond_dissociation_enthalpy_kj_per_mol": 472.3}
{"bond": "C-H", "radicals_formed": "CC(=O)OCCc1cc[c]c(Cl)c1 + [H]", "bond_dissociation_enthalpy_kj_per_mol": 480.0}
{"bond": "C-H", "radicals_formed": "CC(=O)OCCc1[c]c(Cl)ccc1 + [H]", "bond_dissociation_enthalpy_kj_per_mol": 478.5}

CC(=O)OCCc1cccc(N)c1:

{"bond": "C-C", "radicals_formed": "[CH3] + Nc1cccc(CCO[C]=O)c1", "bond_dissociation_enthalpy_kj_per_mol": 391.4}
{"bond": "C-O", "radicals_formed": "C[C]=O + Nc1cccc(CC[O])c1", "bond_dissociation_enthalpy_kj_per_mol": 418.8}
{"bond": "C-O", "radicals_formed": "CC([O])=O + [CH2]Cc1cccc(N)c1", "bond_dissociation_enthalpy_kj_per_mol": 376.9}
{"bond": "C-C", "radicals_formed": "[CH2]OC(C)=O + [CH2]c1cccc(N)c1", "bond_dissociation_enthalpy_kj_per_mol": 326.7}
{"bond": "C-C", "radicals_formed": "[CH2]COC(C)=O + Nc1c[c]ccc1", "bond_dissociation_enthalpy_kj_per_mol": 435.6}
{"bond": "C-N", "radicals_formed": "CC(=O)OCCc1c[c]ccc1 + [NH2]", "bond_dissociation_enthalpy_kj_per_mol": 436.1}
{"bond": "C-H", "radicals_formed": "[CH2]C(=O)OCCc1cccc(N)c1 + [H]", "bond_dissociation_enthalpy_kj_per_mol": 412.2}
{"bond": "C-H", "radicals_formed": "CC(=O)O[CH]Cc1cccc(N)c1 + [H]", "bond_dissociation_enthalpy_kj_per_mol": 412.5}
{"bond": "C-H", "radicals_formed": "CC(=O)OC[CH]c1cccc(N)c1 + [H]", "bond_dissociation_enthalpy_kj_per_mol": 373.2}
{"bond": "C-H", "radicals_formed": "CC(=O)OCCc1[c]ccc(N)c1 + [H]", "bond_dissociation_enthalpy_kj_per_mol": 475.6}
{"bond": "C-H", "radicals_formed": "CC(=O)OCCc1c[c]cc(N)c1 + [H]", "bond_dissociation_enthalpy_kj_per_mol": 470.4}
{"bond": "C-H", "radicals_formed": "CC(=O)OCCc1cc[c]c(N)c1 + [H]", "bond_dissociation_enthalpy_kj_per_mol": 474.6}
{"bond": "N-H", "radicals_formed": "CC(=O)OCCc1cccc([NH])c1 + [H]", "bond_dissociation_enthalpy_kj_per_mol": 380.7}
{"bond": "C-H", "radicals_formed": "CC(=O)OCCc1[c]c(N)ccc1 + [H]", "bond_dissociation_enthalpy_kj_per_mol": 474.3}

CC(=O)OCCc1cccc(O)c1:

{"bond": "C-C", "radicals_formed": "[CH3] + O=[C]OCCc1cccc(O)c1", "bond_dissociation_enthalpy_kj_per_mol": 395.2}
{"bond": "C-O", "radicals_formed": "C[C]=O + [O]CCc1cccc(O)c1", "bond_dissociation_enthalpy_kj_per_mol": 420.0}
{"bond": "C-O", "radicals_formed": "CC([O])=O + [CH2]Cc1cccc(O)c1", "bond_dissociation_enthalpy_kj_per_mol": 376.4}
{"bond": "C-C", "radicals_formed": "[CH2]OC(C)=O + [CH2]c1cccc(O)c1", "bond_dissociation_enthalpy_kj_per_mol": 326.4}
{"bond": "C-C", "radicals_formed": "[CH2]COC(C)=O + Oc1c[c]ccc1", "bond_dissociation_enthalpy_kj_per_mol": 436.6}
{"bond": "C-O", "radicals_formed": "CC(=O)OCCc1c[c]ccc1 + [OH]", "bond_dissociation_enthalpy_kj_per_mol": 467.2}
{"bond": "C-H", "radicals_formed": "[CH2]C(=O)OCCc1cccc(O)c1 + [H]", "bond_dissociation_enthalpy_kj_per_mol": 413.6}
{"bond": "C-H", "radicals_formed": "CC(=O)O[CH]Cc1cccc(O)c1 + [H]", "bond_dissociation_enthalpy_kj_per_mol": 413.5}
{"bond": "C-H", "radicals_formed": "CC(=O)OC[CH]c1cccc(O)c1 + [H]", "bond_dissociation_enthalpy_kj_per_mol": 372.1}
{"bond": "C-H", "radicals_formed": "CC(=O)OCCc1[c]ccc(O)c1 + [H]", "bond_dissociation_enthalpy_kj_per_mol": 475.8}
{"bond": "C-H", "radicals_formed": "CC(=O)OCCc1c[c]cc(O)c1 + [H]", "bond_dissociation_enthalpy_kj_per_mol": 471.5}
{"bond": "C-H", "radicals_formed": "CC(=O)OCCc1cc[c]c(O)c1 + [H]", "bond_dissociation_enthalpy_kj_per_mol": 475.9}
{"bond": "O-H", "radicals_formed": "CC(=O)OCCc1cccc([O])c1 + [H]", "bond_dissociation_enthalpy_kj_per_mol": 367.0}
{"bond": "C-H", "radicals_formed": "CC(=O)OCCc1[c]c(O)ccc1 + [H]", "bond_dissociation_enthalpy_kj_per_mol": 475.2}

CC(=O)OCCc1cccc(S)c1:

{"bond": "C-C", "radicals_formed": "[CH3] + O=[C]OCCc1cccc(S)c1", "bond_dissociation_enthalpy_kj_per_mol": 395.3}
{"bond": "C-O", "radicals_formed": "C[C]=O + [O]CCc1cccc(S)c1", "bond_dissociation_enthalpy_kj_per_mol": 419.3}
{"bond": "C-O", "radicals_formed": "CC([O])=O + [CH2]Cc1cccc(S)c1", "bond_dissociation_enthalpy_kj_per_mol": 376.3}
{"bond": "C-C", "radicals_formed": "[CH2]OC(C)=O + [CH2]c1cccc(S)c1", "bond_dissociation_enthalpy_kj_per_mol": 326.3}
{"bond": "C-C", "radicals_formed": "[CH2]COC(C)=O + Sc1c[c]ccc1", "bond_dissociation_enthalpy_kj_per_mol": 436.2}
{"bond": "C-S", "radicals_formed": "CC(=O)OCCc1c[c]ccc1 + [SH]", "bond_dissociation_enthalpy_kj_per_mol": 367.4}
{"bond": "C-H", "radicals_formed": "[CH2]C(=O)OCCc1cccc(S)c1 + [H]", "bond_dissociation_enthalpy_kj_per_mol": 412.1}
{"bond": "C-H", "radicals_formed": "CC(=O)O[CH]Cc1cccc(S)c1 + [H]", "bond_dissociation_enthalpy_kj_per_mol": 411.7}
{"bond": "C-H", "radicals_formed": "CC(=O)OC[CH]c1cccc(S)c1 + [H]", "bond_dissociation_enthalpy_kj_per_mol": 373.4}
{"bond": "C-H", "radicals_formed": "CC(=O)OCCc1[c]ccc(S)c1 + [H]", "bond_dissociation_enthalpy_kj_per_mol": 474.3}
{"bond": "C-H", "radicals_formed": "CC(=O)OCCc1c[c]cc(S)c1 + [H]", "bond_dissociation_enthalpy_kj_per_mol": 471.5}
{"bond": "C-H", "radicals_formed": "CC(=O)OCCc1cc[c]c(S)c1 + [H]", "bond_dissociation_enthalpy_kj_per_mol": 473.7}
{"bond": "S-H", "radicals_formed": "CC(=O)OCCc1cccc([S])c1 + [H]", "bond_dissociation_enthalpy_kj_per_mol": 336.8}
{"bond": "C-H", "radicals_formed": "CC(=O)OCCc1[c]c(S)ccc1 + [H]", "bond_dissociation_enthalpy_kj_per_mol": 472.3}

CC(=O)OCCc1cccc([N+](=O)[O-])c1:

{"bond": "C-C", "radicals_formed": "[CH3] + O=[C]OCCc1cccc([N+](=O)[O-])c1", "bond_dissociation_enthalpy_kj_per_mol": 398.0}
{"bond": "C-O", "radicals_formed": "C[C]=O + [O]CCc1cccc([N+](=O)[O-])c1", "bond_dissociation_enthalpy_kj_per_mol": 419.8}
{"bond": "C-O", "radicals_formed": "CC([O])=O + [CH2]Cc1cccc([N+](=O)[O-])c1", "bond_dissociation_enthalpy_kj_per_mol": 375.9}
{"bond": "C-C", "radicals_formed": "[CH2]OC(C)=O + [CH2]c1cccc([N+](=O)[O-])c1", "bond_dissociation_enthalpy_kj_per_mol": 327.7}
{"bond": "C-C", "radicals_formed": "[CH2]COC(C)=O + O=[N+]([O-])c1c[c]ccc1", "bond_dissociation_enthalpy_kj_per_mol": 440.2}
{"bond": "C-H", "radicals_formed": "[CH2]C(=O)OCCc1cccc([N+](=O)[O-])c1 + [H]", "bond_dissociation_enthalpy_kj_per_mol": 413.7}
{"bond": "C-H", "radicals_formed": "CC(=O)O[CH]Cc1cccc([N+](=O)[O-])c1 + [H]", "bond_dissociation_enthalpy_kj_per_mol": 411.7}
{"bond": "C-H", "radicals_formed": "CC(=O)OC[CH]c1cccc([N+](=O)[O-])c1 + [H]", "bond_dissociation_enthalpy_kj_per_mol": 377.2}
{"bond": "C-H", "radicals_formed": "CC(=O)OCCc1[c]ccc([N+](=O)[O-])c1 + [H]", "bond_dissociation_enthalpy_kj_per_mol": 473.4}
{"bond": "C-H", "radicals_formed": "CC(=O)OCCc1c[c]cc([N+](=O)[O-])c1 + [H]", "bond_dissociation_enthalpy_kj_per_mol": 474.5}
{"bond": "C-H", "radicals_formed": "CC(=O)OCCc1cc[c]c([N+](=O)[O-])c1 + [H]", "bond_dissociation_enthalpy_kj_per_mol": 484.7}
{"bond": "C-H", "radicals_formed": "CC(=O)OCCc1[c]c([N+](=O)[O-])ccc1 + [H]", "bond_dissociation_enthalpy_kj_per_mol": 480.2}
{"bond": "C-N", "radicals_formed": "CC(=O)OCCc1c[c]ccc1 + O=[N+][O-]", "bond_dissociation_enthalpy_kj_per_mol": 308.8}

CC(=O)Oc1cccc(CCC(C)(C)C)c1:

{"bond": "C-C", "radicals_formed": "[CH3] + CC(C)(C)CCc1cccc(O[C]=O)c1", "bond_dissociation_enthalpy_kj_per_mol": 392.0}
{"bond": "C-O", "radicals_formed": "C[C]=O + CC(C)(C)CCc1cccc([O])c1", "bond_dissociation_enthalpy_kj_per_mol": 317.9}
{"bond": "C-O", "radicals_formed": "CC([O])=O + CC(C)(C)CCc1c[c]ccc1", "bond_dissociation_enthalpy_kj_per_mol": 418.6}
{"bond": "C-C", "radicals_formed": "CC(=O)Oc1c[c]ccc1 + [CH2]CC(C)(C)C", "bond_dissociation_enthalpy_kj_per_mol": 430.4}
{"bond": "C-C", "radicals_formed": "[CH2]c1cccc(OC(C)=O)c1 + [CH2]C(C)(C)C", "bond_dissociation_enthalpy_kj_per_mol": 324.5}
{"bond": "C-C", "radicals_formed": "[CH2]Cc1cccc(OC(C)=O)c1 + C[C](C)C", "bond_dissociation_enthalpy_kj_per_mol": 362.3}
{"bond": "C-C", "radicals_formed": "C[C](C)CCc1cccc(OC(C)=O)c1 + [CH3]", "bond_dissociation_enthalpy_kj_per_mol": 361.8}
{"bond": "C-H", "radicals_formed": "[CH2]C(=O)Oc1cccc(CCC(C)(C)C)c1 + [H]", "bond_dissociation_enthalpy_kj_per_mol": 412.8}
{"bond": "C-H", "radicals_formed": "CC(=O)Oc1[c]ccc(CCC(C)(C)C)c1 + [H]", "bond_dissociation_enthalpy_kj_per_mol": 477.8}
{"bond": "C-H", "radicals_formed": "CC(=O)Oc1c[c]cc(CCC(C)(C)C)c1 + [H]", "bond_dissociation_enthalpy_kj_per_mol": 471.8}
{"bond": "C-H", "radicals_formed": "CC(=O)Oc1cc[c]c(CCC(C)(C)C)c1 + [H]", "bond_dissociation_enthalpy_kj_per_mol": 473.8}
{"bond": "C-H", "radicals_formed": "CC(=O)Oc1cccc([CH]CC(C)(C)C)c1 + [H]", "bond_dissociation_enthalpy_kj_per_mol": 362.8}
{"bond": "C-H", "radicals_formed": "CC(=O)Oc1cccc(C[CH]C(C)(C)C)c1 + [H]", "bond_dissociation_enthalpy_kj_per_mol": 417.6}
{"bond": "C-H", "radicals_formed": "[CH2]C(C)(C)CCc1cccc(OC(C)=O)c1 + [H]", "bond_dissociation_enthalpy_kj_per_mol": 426.4}
{"bond": "C-H", "radicals_formed": "CC(=O)Oc1[c]c(CCC(C)(C)C)ccc1 + [H]", "bond_dissociation_enthalpy_kj_per_mol": 474.6}

CC(=O)Oc1cccc(CCC(N)=O)c1:

{"bond": "C-C", "radicals_formed": "[CH3] + NC(=O)CCc1cccc(O[C]=O)c1", "bond_dissociation_enthalpy_kj_per_mol": 397.8}
{"bond": "C-O", "radicals_formed": "C[C]=O + NC(=O)CCc1cccc([O])c1", "bond_dissociation_enthalpy_kj_per_mol": 325.8}
{"bond": "C-O", "radicals_formed": "CC([O])=O + NC(=O)CCc1c[c]ccc1", "bond_dissociation_enthalpy_kj_per_mol": 427.7}
{"bond": "C-C", "radicals_formed": "CC(=O)Oc1c[c]ccc1 + [CH2]CC(N)=O", "bond_dissociation_enthalpy_kj_per_mol": 444.9}
{"bond": "C-C", "radicals_formed": "[CH2]c1cccc(OC(C)=O)c1 + [CH2]C(N)=O", "bond_dissociation_enthalpy_kj_per_mol": 324.4}
{"bond": "C-C", "radicals_formed": "[CH2]Cc1cccc(OC(C)=O)c1 + N[C]=O", "bond_dissociation_enthalpy_kj_per_mol": 379.5}
{"bond": "C-N", "radicals_formed": "CC(=O)Oc1cccc(CC[C]=O)c1 + [NH2]", "bond_dissociation_enthalpy_kj_per_mol": 422.8}
{"bond": "C-H", "radicals_formed": "[CH2]C(=O)Oc1cccc(CCC(N)=O)c1 + [H]", "bond_dissociation_enthalpy_kj_per_mol": 412.2}
{"bond": "C-H", "radicals_formed": "CC(=O)Oc1[c]ccc(CCC(N)=O)c1 + [H]", "bond_dissociation_enthalpy_kj_per_mol": 481.2}
{"bond": "C-H", "radicals_formed": "CC(=O)Oc1c[c]cc(CCC(N)=O)c1 + [H]", "bond_dissociation_enthalpy_kj_per_mol": 472.8}
{"bond": "C-H", "radicals_formed": "CC(=O)Oc1cc[c]c(CCC(N)=O)c1 + [H]", "bond_dissociation_enthalpy_kj_per_mol": 475.0}
{"bond": "C-H", "radicals_formed": "CC(=O)Oc1cccc([CH]CC(N)=O)c1 + [H]", "bond_dissociation_enthalpy_kj_per_mol": 378.5}
{"bond": "C-H", "radicals_formed": "CC(=O)Oc1cccc(C[CH]C(N)=O)c1 + [H]", "bond_dissociation_enthalpy_kj_per_mol": 403.7}
{"bond": "N-H", "radicals_formed": "CC(=O)Oc1cccc(CCC([NH])=O)c1 + [H]", "bond_dissociation_enthalpy_kj_per_mol": 479.5}
{"bond": "C-H", "radicals_formed": "CC(=O)Oc1[c]c(CCC(N)=O)ccc1 + [H]", "bond_dissociation_enthalpy_kj_per_mol": 471.8}

CC(=O)Oc1cccc(CCC=O)c1:

{"bond": "C-C", "radicals_formed": "[CH3] + O=[C]Oc1cccc(CCC=O)c1", "bond_dissociation_enthalpy_kj_per_mol": 394.4}
{"bond": "C-O", "radicals_formed": "C[C]=O + [O]c1cccc(CCC=O)c1", "bond_dissociation_enthalpy_kj_per_mol": 318.6}
{"bond": "C-O", "radicals_formed": "CC([O])=O + O=CCCc1c[c]ccc1", "bond_dissociation_enthalpy_kj_per_mol": 419.8}
{"bond": "C-C", "radicals_formed": "CC(=O)Oc1c[c]ccc1 + [CH2]CC=O", "bond_dissociation_enthalpy_kj_per_mol": 432.4}
{"bond": "C-C", "radicals_formed": "[CH2]c1cccc(OC(C)=O)c1 + [CH2]C=O", "bond_dissociation_enthalpy_kj_per_mol": 298.4}
{"bond": "C-C", "radicals_formed": "[CH2]Cc1cccc(OC(C)=O)c1 + [CH]=O", "bond_dissociation_enthalpy_kj_per_mol": 353.2}
{"bond": "C-H", "radicals_formed": "[CH2]C(=O)Oc1cccc(CCC=O)c1 + [H]", "bond_dissociation_enthalpy_kj_per_mol": 414.0}
{"bond": "C-H", "radicals_formed": "CC(=O)Oc1[c]ccc(CCC=O)c1 + [H]", "bond_dissociation_enthalpy_kj_per_mol": 480.6}
{"bond": "C-H", "radicals_formed": "CC(=O)Oc1c[c]cc(CCC=O)c1 + [H]", "bond_dissociation_enthalpy_kj_per_mol": 472.3}
{"bond": "C-H", "radicals_formed": "CC(=O)Oc1cc[c]c(CCC=O)c1 + [H]", "bond_dissociation_enthalpy_kj_per_mol": 474.1}
{"bond": "C-H", "radicals_formed": "CC(=O)Oc1cccc([CH]CC=O)c1 + [H]", "bond_dissociation_enthalpy_kj_per_mol": 371.4}
{"bond": "C-H", "radicals_formed": "CC(=O)Oc1cccc(C[CH]C=O)c1 + [H]", "bond_dissociation_enthalpy_kj_per_mol": 379.6}
{"bond": "C-H", "radicals_formed": "CC(=O)Oc1cccc(CC[C]=O)c1 + [H]", "bond_dissociation_enthalpy_kj_per_mol": 373.2}
{"bond": "C-H", "radicals_formed": "CC(=O)Oc1[c]c(CCC=O)ccc1 + [H]", "bond_dissociation_enthalpy_kj_per_mol": 473.3}